Computed bond dissociation enthalpies (isolated molecules, 298.15 K, ±0.5 kcal/mol):

CN(C)N1CCC(S(C)(=O)=O)CC1=O:

bond: radicals formed; bond dissociation enthalpy (kcal/mol)
C-N: [CH3] + C[N]N1CCC(S(C)(=O)=O)CC1=O; 70.3
N-N: C[N]C + CS(=O)(=O)C1CC[N]C(=O)C1; 69.4
C-S: CN(C)N1CC[CH]CC1=O + C[S](=O)=O; 71.3
C-S: CN(C)N1CCC([S](=O)=O)CC1=O + [CH3]; 71.7
C-H: [CH2]N(C)N1CCC(S(C)(=O)=O)CC1=O + [H]; 95.6
C-H: CN(C)N1[CH]CC(S(C)(=O)=O)CC1=O + [H]; 91.7
C-H: CN(C)N1C[CH]C(S(C)(=O)=O)CC1=O + [H]; 98.7
C-H: CN(C)N1CC[C](S(C)(=O)=O)CC1=O + [H]; 97.7
C-H: [CH2]S(=O)(=O)C1CCN(N(C)C)C(=O)C1 + [H]; 104.5
C-H: CN(C)N1CCC(S(C)(=O)=O)[CH]C1=O + [H]; 94.9

CN(C)N1CCC(S)CC1=O:

C-N: [CH3] + C[N]N1CCC(S)CC1=O; 70.0
N-N: C[N]C + O=C1CC(S)CC[N]1; 68.8
C-S: CN(C)N1CC[CH]CC1=O + [SH]; 74.1
C-H: [CH2]N(C)N1CCC(S)CC1=O + [H]; 95.5
C-H: CN(C)N1[CH]CC(S)CC1=O + [H]; 91.2
C-H: CN(C)N1C[CH]C(S)CC1=O + [H]; 98.3
C-H: CN(C)N1CC[C](S)CC1=O + [H]; 93.1
S-H: CN(C)N1CCC([S])CC1=O + [H]; 87.8
C-H: CN(C)N1CCC(S)[CH]C1=O + [H]; 93.4

CN(C)N1CCC(c2ccccc2)CC1=O:

C-N: [CH3] + C[N]N1CCC(c2ccccc2)CC1=O; 69.8
N-N: C[N]C + O=C1CC(c2ccccc2)CC[N]1; 68.4
C-C: CN(C)N1CC[CH]CC1=O + [c]1ccccc1; 101.8
C-H: [CH2]N(C)N1CCC(c2ccccc2)CC1=O + [H]; 95.5
C-H: CN(C)N1[CH]CC(c2ccccc2)CC1=O + [H]; 91.2
C-H: CN(C)N1C[CH]C(c2ccccc2)CC1=O + [H]; 99.4
C-H: CN(C)N1CC[C](c2ccccc2)CC1=O + [H]; 87.8
C-H: CN(C)N1CCC(c2[c]cccc2)CC1=O + [H]; 112.0
C-H: CN(C)N1CCC(c2c[c]ccc2)CC1=O + [H]; 112.0
C-H: CN(C)N1CCC(c2cc[c]cc2)CC1=O + [H]; 113.0
C-H: CN(C)N1CCC(c2ccccc2)[CH]C1=O + [H]; 93.8

CN1CCC(C#N)CC1=O:

C-N: [CH3] + N#CC1CC[N]C(=O)C1; 93.3
C-C: CN1CC[CH]CC1=O + [C]#N; 118.4
C-H: [CH2]N1CCC(C#N)CC1=O + [H]; 94.1
C-H: CN1[CH]CC(C#N)CC1=O + [H]; 90.9
C-H: CN1C[CH]C(C#N)CC1=O + [H]; 100.8
C-H: CN1CC[C](C#N)CC1=O + [H]; 90.4
C-H: CN1CCC(C#N)[CH]C1=O + [H]; 96.0

CN1CCC(C(F)(F)F)CC1=O:

C-N: [CH3] + O=C1CC(C(F)(F)F)CC[N]1; 92.9
C-C: CN1CC[CH]CC1=O + F[C](F)F; 99.7
C-F: CN1CCC([C](F)F)CC1=O + [F]; 127.7
C-H: [CH2]N1CCC(C(F)(F)F)CC1=O + [H]; 93.9
C-H: CN1[CH]CC(C(F)(F)F)CC1=O + [H]; 91.1
C-H: CN1C[CH]C(C(F)(F)F)CC1=O + [H]; 100.5
C-H: CN1CC[C](C(F)(F)F)CC1=O + [H]; 99.7
C-H: CN1CCC(C(F)(F)F)[CH]C1=O + [H]; 95.4

CN1CCC(CO)CC1=O:

C-N: [CH3] + O=C1CC(CO)CC[N]1; 92.2
C-C: CN1CC[CH]CC1=O + [CH2]O; 86.3
C-O: [CH2]C1CCN(C)C(=O)C1 + [OH]; 94.9
C-H: [CH2]N1CCC(CO)CC1=O + [H]; 93.9
C-H: CN1[CH]CC(CO)CC1=O + [H]; 91.1
C-H: CN1C[CH]C(CO)CC1=O + [H]; 100.0
C-H: CN1CC[C](CO)CC1=O + [H]; 98.0
C-H: CN1CCC([CH]O)CC1=O + [H]; 95.3
O-H: CN1CCC(C[O])CC1=O + [H]; 105.0
C-H: CN1CCC(CO)[CH]C1=O + [H]; 94.3

CN1CCC(Cc2ccccc2)CC1=O:

C-N: [CH3] + O=C1CC(Cc2ccccc2)CC[N]1; 92.0
C-C: CN1CC[CH]CC1=O + [CH2]c1ccccc1; 77.7
C-C: [CH2]C1CCN(C)C(=O)C1 + [c]1ccccc1; 104.0
C-H: [CH2]N1CCC(Cc2ccccc2)CC1=O + [H]; 93.5
C-H: CN1[CH]CC(Cc2ccccc2)CC1=O + [H]; 90.9
C-H: CN1C[CH]C(Cc2ccccc2)CC1=O + [H]; 99.9
C-H: CN1CC[C](Cc2ccccc2)CC1=O + [H]; 97.0
C-H: CN1CCC([CH]c2ccccc2)CC1=O + [H]; 89.2
C-H: CN1CCC(Cc2[c]cccc2)CC1=O + [H]; 112.5
C-H: CN1CCC(Cc2c[c]ccc2)CC1=O + [H]; 112.5
C-H: CN1CCC(Cc2cc[c]cc2)CC1=O + [H]; 112.9
C-H: CN1CCC(Cc2ccccc2)[CH]C1=O + [H]; 95.1

CN1CCC(F)CC1=O:

C-N: [CH3] + O=C1CC(F)CC[N]1; 92.5
C-F: CN1CC[CH]CC1=O + [F]; 114.6
C-H: [CH2]N1CCC(F)CC1=O + [H]; 93.8
C-H: CN1[CH]CC(F)CC1=O + [H]; 91.5
C-H: CN1C[CH]C(F)CC1=O + [H]; 101.0
C-H: CN1CC[C](F)CC1=O + [H]; 99.2
C-H: CN1CCC(F)[CH]C1=O + [H]; 96.3